**Reaction enthalpies from bond strengths (computed, isolated molecules, 298.15 K, bond dissociation enthalpies in kcal/mol, ±0.6 kcal/mol)**

COc1ccc(C(C)(C)C)cc1 + CCl (chloromethane) -> C (methane) + COc1ccc(C(C)(C)C)cc1Cl: ΔH -4.2 kcal/mol
  broken: H-C in COc1ccc(C(C)(C)C)cc1 112.2, C-Cl in CCl (chloromethane) 83.6
  formed: H-C in C (methane) 104.7, C-Cl in COc1ccc(C(C)(C)C)cc1Cl 95.3